Tautomers (calculated, gas phase, 298.15 K, machine-learned potential, ±3 kJ/mol)

tautomer A: tautomer B | ΔH (A to B) (kJ/mol) | ΔG (A to B) (kJ/mol)
COC(=O)N1CCC(OC(C)=O)CC1=O: C=C(O)OC1C=C(O)N(C(=O)OC)CC1 | 158.7 | 163.2
COC(=O)N1CCC(OC(C)=O)CC1=O: COC(=O)N1CCC(OC(C)=O)C=C1O | 41.3 | 43.2
COC(=O)N1CCC(OC(C)=O)CC1=O: C=C(O)OC1CCN(C(=O)OC)C(=O)C1 | 112.4 | 115.1
CC(=O)CC(O)C(O)Cl: CC(O)=CC(O)C(O)Cl | 38.9 | 41.5
CC(=O)CC(O)C(O)Cl: C=C(O)CC(O)C(O)Cl | 50.6 | 52.3
NC(=O)CNc1cccc(-c2ccccc2)c1: NC(O)=CNc1cccc(-c2ccccc2)c1 | 86.5 | 86.3
NC(=O)CNc1cccc(-c2ccccc2)c1: N=C(O)CNc1cccc(-c2ccccc2)c1 | 51.7 | 52.4
NC(=O)CNc1cccc(-c2ccccc2)c1: NC(O)C=Nc1cccc(-c2ccccc2)c1 | 91.3 | 90.8
CC(=O)ONCC(C)(C)C: C=C(O)ONCC(C)(C)C | 104.8 | 108.3